**Reaction energies, calculated (gas phase, 298.15 K, machine-learned potential, ±0.9 kcal/mol)**

reaction: heat of reaction (kcal/mol)
Cc1ccc(C(O)(C#N)CS)cc1 + O[N+](=O)[O-] ⇌ Cc1ccc(C(O)(C#N)CS)cc1[N+](=O)[O-] + O: -27.3
O=C1CC(C2CC2)CN1Br + ClCl ⇌ O=C1CC(C2(Cl)CC2)CN1Br + Cl: -29.6
CCC(C)(COC(F)(F)F)n1cnnc1O + O[N+](=O)[O-] ⇌ CCC(C)(COC(F)(F)F)n1c(O)nnc1[N+](=O)[O-] + O: -16.0